**Computed vibrations (isolated molecules, harmonic)**

C1C[C@H]2CC[C@H]2[C@H](CN[C@@H]2CCC[C@@H]3CSCO[C@H]3C2)C1, C18H31NOS

Vibrational wavenumbers, cm⁻¹: 8, 19, 38, 62, 77, 88, 133, 159, 175, 192, 222, 253, 269, 274, 314, 319, 331, 340, 351, 358, 367, 392, 416, 431, 438, 481, 499, 510, 557, 570, 613, 636, 669, 734, 744, 756, 766, 787, 804, 822, 829, 843, 857, 890, 900, 904, 915, 921, 942, 946, 963, 974, 985, 991, 1001, 1032, 1046, 1059, 1063, 1065, 1076, 1084, 1098, 1101, 1114, 1124, 1144, 1149, 1160, 1163, 1180, 1185, 1187, 1212, 1221, 1239, 1240, 1245, 1252, 1262, 1265, 1272, 1278, 1283, 1288, 1297, 1316, 1324, 1327, 1336, 1337, 1347, 1351, 1363, 1365, 1372, 1378, 1383, 1391, 1394, 1395, 1400, 1402, 1409, 1416, 1428, 1467, 1479, 1480, 1483, 1485, 1487, 1490, 1494, 1497, 1503, 1508, 1511, 1521, 2954, 2988, 2999, 2999, 3008, 3013, 3014, 3018, 3021, 3024, 3024, 3028, 3043, 3048, 3050, 3059, 3059, 3061, 3063, 3063, 3069, 3071, 3076, 3078, 3090, 3097, 3111, 3118, 3124, 3131, 3510
Zero-point energy: 12.899 eV
Entropy at 298.15 K (vibrations below 60 cm^-1 counted as 60): 594.3 J/(mol K)
Rotational constants (GHz): 0.414, 0.167, 0.147

C1C[C@H]2CC[C@H]2[C@@H](CN[C@H]2CCC[C@@H]3CSCO[C@H]3C2)C1, C18H31NOS

Vibrational wavenumbers, cm⁻¹: 20, 23, 32, 69, 91, 108, 114, 136, 161, 179, 186, 217, 246, 267, 277, 300, 312, 323, 342, 357, 380, 390, 427, 449, 458, 485, 503, 504, 531, 579, 620, 637, 716, 737, 751, 771, 776, 781, 789, 836, 844, 851, 859, 868, 886, 897, 906, 944, 948, 956, 963, 966, 992, 1009, 1018, 1035, 1040, 1046, 1064, 1076, 1080, 1092, 1109, 1118, 1124, 1133, 1134, 1146, 1154, 1165, 1173, 1177, 1196, 1204, 1224, 1234, 1239, 1248, 1256, 1260, 1264, 1271, 1276, 1280, 1292, 1296, 1305, 1313, 1330, 1332, 1344, 1347, 1350, 1353, 1362, 1368, 1371, 1377, 1379, 1391, 1394, 1401, 1405, 1408, 1412, 1424, 1465, 1479, 1482, 1486, 1490, 1492, 1493, 1498, 1500, 1506, 1511, 1517, 1521, 2933, 2938, 2948, 2979, 2997, 3003, 3017, 3021, 3026, 3030, 3031, 3037, 3038, 3042, 3044, 3047, 3055, 3059, 3063, 3065, 3070, 3074, 3078, 3082, 3087, 3095, 3098, 3105, 3123, 3131, 3499
Zero-point energy: 12.883 eV
Entropy at 298.15 K (vibrations below 60 cm^-1 counted as 60): 600.0 J/(mol K)
Rotational constants (GHz): 0.914, 0.091, 0.088

COC(=O)c1cc(NC(C)=O)n[nH]1, C7H9N3O3

Vibrational wavenumbers, cm⁻¹: 16, 49, 64, 80, 93, 117, 152, 177, 211, 310, 311, 369, 371, 416, 508, 520, 555, 595, 627, 657, 709, 790, 790, 832, 854, 970, 989, 1006, 1024, 1055, 1059, 1139, 1186, 1208, 1221, 1246, 1275, 1346, 1402, 1415, 1478, 1481, 1492, 1497, 1504, 1508, 1527, 1563, 1623, 1761, 1775, 3059, 3069, 3140, 3152, 3157, 3188, 3320, 3648, 3669
Zero-point energy: 4.608 eV
Entropy at 298.15 K (vibrations below 60 cm^-1 counted as 60): 480.5 J/(mol K)
Rotational constants (GHz): 1.954, 0.378, 0.318

CN(C)c1ccnc(CO)c1, C8H12N2O

Vibrational wavenumbers, cm⁻¹: 35, 73, 105, 148, 156, 189, 214, 270, 297, 356, 429, 444, 491, 515, 550, 605, 660, 740, 754, 823, 846, 880, 980, 995, 1017, 1042, 1089, 1119, 1139, 1144, 1157, 1188, 1236, 1265, 1275, 1305, 1316, 1360, 1407, 1446, 1458, 1484, 1496, 1499, 1503, 1516, 1522, 1533, 1552, 1601, 1659, 3001, 3006, 3009, 3037, 3087, 3090, 3141, 3151, 3177, 3209, 3231, 3662
Zero-point energy: 5.312 eV
Entropy at 298.15 K (vibrations below 60 cm^-1 counted as 60): 432.0 J/(mol K)
Rotational constants (GHz): 2.509, 0.649, 0.522